Relaxed molecules, computed positions (Å). Atoms in the order of the SMILES, hydrogens last

**NC(=O)/C=C\C=N\F**

Double bonds: C2=O3, C4=C5, C6=N7

Angles: N1–C2–O3 122°, N1–C2–C4 114°, O3–C2–C4 124°, C2–C4–C5 125°, C4–C5–C6 126°, C5–C6–N7 115°, C6–N7–F8 109°

atom	x (Å)	y (Å)	z (Å)
N1	2.356	0.169	-1.110
C2	1.267	-0.175	-0.374
O3	1.284	-1.110	0.406
C4	0.079	0.686	-0.623
C5	-1.113	0.550	-0.022
C6	-1.459	-0.452	0.974
N7	-2.664	-0.395	1.402
F8	-2.850	-1.412	2.348
H9	2.362	0.963	-1.719
H10	3.202	-0.353	-0.973
H11	0.192	1.480	-1.350
H12	-1.910	1.233	-0.282
H13	-0.746	-1.185	1.321

**C1SC[C@H]([C@@H]2CO2)S1**

Angles: S2–C1–S8 109°, C1–S2–C3 92°, S2–C3–C4 108°, C3–C4–C5 112°, C3–C4–S8 108°, C5–C4–S8 110°, C4–C5–C6 121°, C4–C5–O7 115°, C6–C5–O7 59°, C5–C6–O7 59°, C5–O7–C6 61°, C1–S8–C4 97°

atom	x (Å)	y (Å)	z (Å)
C1	1.353	-1.160	-1.767
S2	0.917	0.553	-2.079
C3	-0.691	0.360	-1.287
C4	-0.472	-0.287	0.076
C5	0.002	0.707	1.097
C6	-0.404	0.599	2.493
O7	-1.024	1.556	1.624
S8	0.749	-1.628	-0.112
H9	2.436	-1.253	-1.785
H10	0.912	-1.814	-2.515
H11	-1.143	1.345	-1.176
H12	-1.334	-0.262	-1.909
H13	-1.407	-0.730	0.423
H14	0.930	1.213	0.858
H15	-1.043	-0.223	2.792
H16	0.221	1.023	3.266

**Cc1ccc(/C=C/C[N+](=O)[O-])cc1**

Double bonds: C6=C7, N9=O10
Aromatic bonds: C2:C3, C2:C13, C3:C4, C4:C5, C5:C12, C12:C13

Angles: C1–C2–C3 121°, C1–C2–C13 121°, C3–C2–C13 118°, C2–C3–C4 121°, C3–C4–C5 121°, C4–C5–C6 123°, C4–C5–C12 118°, C6–C5–C12 119°, C5–C6–C7 127°, C6–C7–C8 122°, C7–C8–N9 110°, C8–N9–O10 118°, C8–N9–O11 117°, O10–N9–O11 126°, C5–C12–C13 121°, C2–C13–C12 121°

atom	x (Å)	y (Å)	z (Å)
C1	0.093	3.044	3.139
C2	0.200	2.030	2.037
C3	-0.910	1.707	1.251
C4	-0.830	0.754	0.250
C5	0.373	0.083	-0.004
C6	0.518	-0.930	-1.052
C7	-0.437	-1.361	-1.883
C8	-0.158	-2.384	-2.930
N9	-0.973	-3.624	-2.682
O10	-0.377	-4.679	-2.551
O11	-2.185	-3.483	-2.635
C12	1.482	0.409	0.778
C13	1.397	1.367	1.781
H14	-0.235	2.572	4.066
H15	-0.627	3.821	2.890
H16	1.055	3.516	3.331
H17	-1.849	2.216	1.427
H18	-1.709	0.533	-0.339
H19	1.511	-1.357	-1.149
H20	-1.450	-0.987	-1.836
H21	-0.465	-2.050	-3.919
H22	0.879	-2.701	-2.939
H23	2.423	-0.094	0.597
H24	2.273	1.602	2.372